# Isomers, computed (gas phase, 298.15 K)

## C19H32FO2P (±0.3 kcal/mol)

isomer: ΔH relative to the lowest isomer listed (kcal/mol)
- CC[C@H]1C[C@]23CC[C@@](F)(C(=O)OC)[C@H]2[C@]3(C(C)C)C[C@H]1P(C)C: 0.0
- CC[C@H]1C[C@]23CC[C@@](F)(C(=O)OC)[C@H]2[C@]3(C(C)C)C[C@@H]1P(C)C: 1.1

## C13H12N2O2 (±0.7 kcal/mol)

- CC(=O)c1cnc2cc3c(cc2c1C)OCN3: 0.0
- N[C@H](c1ccccc1)c1ccc([N+](=O)[O-])cc1: 55.1

## C5H10O2S (±0.18 kcal/mol)

- C[S@](=O)[C@H]1CCCO1: 0.0
- C[S@](=O)[C@@H]1CCCO1: 0.2

## C8H13NO2 (±0.2 kcal/mol)

- O=C(CCO)/N=C/C1CCC1: 0.0
- O=C(CCO)/N=C\C1CCC1: 1.4